# Conformers, computed (gas phase, atoms numbered as in the SMILES, hydrogens last, ±0.4 kJ/mol)

## C=C(C)C=C=CCc1ccccc1

| conformer | shape | ΔE (kJ/mol) |
| --- | --- | --- |
| 1 | C1-C2-C4-C5 -179°; C5-C6-C7-C8 122°; C6-C7-C8-C9 -66° | 0.0 |
| 2 | C1-C2-C4-C5 179°; C5-C6-C7-C8 112°; C6-C7-C8-C9 91° | 0.1 |
| 3 | C1-C2-C4-C5 179°; C5-C6-C7-C8 -114°; C6-C7-C8-C9 -87° | 0.2 |
| 4 | C1-C2-C4-C5 179°; C5-C6-C7-C8 -119°; C6-C7-C8-C9 69° | 1.0 |
| 5 | C1-C2-C4-C5 -180°; C5-C6-C7-C8 -117°; C6-C7-C8-C9 80° | 1.3 |

## C=C(C)CC=C=CC(C)C

| conformer | shape | ΔE (kJ/mol) |
| --- | --- | --- |
| 1 | C1-C2-C4-C5 -113°; C2-C4-C5-C6 -119°; C6-C7-C8-C9 4° | 0.0 |
| 2 | C1-C2-C4-C5 -111°; C2-C4-C5-C6 -114°; C6-C7-C8-C9 118° | 1.0 |
| 3 | C1-C2-C4-C5 9°; C2-C4-C5-C6 -115°; C6-C7-C8-C9 -117° | 2.3 |
| 4 | C1-C2-C4-C5 -105°; C2-C4-C5-C6 4°; C6-C7-C8-C9 -11° | 3.0 |
| 5 | C1-C2-C4-C5 117°; C2-C4-C5-C6 -114°; C6-C7-C8-C9 -118° | 4.1 |

## C=C(C)CC=C=CC(F)F

| conformer | shape | ΔE (kJ/mol) |
| --- | --- | --- |
| 1 | C1-C2-C4-C5 -114°; C2-C4-C5-C6 -116°; C6-C7-C8-F9 -119° | 0.0 |
| 2 | C1-C2-C4-C5 113°; C2-C4-C5-C6 116°; C6-C7-C8-F9 123° | 0.2 |
| 3 | C1-C2-C4-C5 -8°; C2-C4-C5-C6 115°; C6-C7-C8-F9 -119° | 1.1 |
| 4 | C1-C2-C4-C5 117°; C2-C4-C5-C6 -115°; C6-C7-C8-F9 -120° | 2.8 |
| 5 | C1-C2-C4-C5 117°; C2-C4-C5-C6 -114°; C6-C7-C8-F9 -122° | 3.4 |

## C=C(C)CC=C=CC(N)=O

| conformer | shape | ΔE (kJ/mol) |
| --- | --- | --- |
| 1 | C1-C2-C4-C5 -112°; C2-C4-C5-C6 -113°; C6-C7-C8-N9 -1°; C7-C8-N9-H20 179° | 0.0 |
| 2 | C1-C2-C4-C5 -109°; C2-C4-C5-C6 102°; C6-C7-C8-N9 5°; C7-C8-N9-H20 173° | 0.3 |
| 3 | C1-C2-C4-C5 -109°; C2-C4-C5-C6 -119°; C6-C7-C8-N9 2°; C7-C8-N9-H20 14° | 0.3 |
| 4 | C1-C2-C4-C5 10°; C2-C4-C5-C6 -116°; C6-C7-C8-N9 1°; C7-C8-N9-H20 -10° | 1.0 |
| 5 | C1-C2-C4-C5 118°; C2-C4-C5-C6 -112°; C6-C7-C8-N9 0°; C7-C8-N9-H20 -9° | 3.4 |

## C=C(C)CC=C=CN

| conformer | shape | ΔE (kJ/mol) |
| --- | --- | --- |
| 1 | C1-C2-C4-C5 -112°; C2-C4-C5-C6 -116°; C6-C7-N8-H18 -16° | 0.0 |
| 2 | C1-C2-C4-C5 -112°; C2-C4-C5-C6 -115°; C6-C7-N8-H18 17° | 0.1 |
| 3 | C1-C2-C4-C5 -112°; C2-C4-C5-C6 -119°; C6-C7-N8-H18 16° | 0.3 |
| 4 | C1-C2-C4-C5 8°; C2-C4-C5-C6 -119°; C6-C7-N8-H18 -16° | 1.5 |
| 5 | C1-C2-C4-C5 118°; C2-C4-C5-C6 -112°; C6-C7-N8-H18 -142° | 3.2 |

## C=C(C)CC=C=C[S@](C)=O

| conformer | shape | ΔE (kJ/mol) |
| --- | --- | --- |
| 1 | C1-C2-C4-C5 -105°; C2-C4-C5-C6 7°; C6-C7-S8-C9 -110° | 0.0 |
| 2 | C1-C2-C4-C5 -112°; C2-C4-C5-C6 -112°; C6-C7-S8-C9 -121° | 0.4 |
| 3 | C1-C2-C4-C5 114°; C2-C4-C5-C6 -108°; C6-C7-S8-C9 -7° | 4.2 |
| 4 | C1-C2-C4-C5 -108°; C2-C4-C5-C6 7°; C6-C7-S8-C9 -27° | 6.5 |
| 5 | C1-C2-C4-C5 10°; C2-C4-C5-C6 -117°; C6-C7-S8-C9 -55° | 7.5 |